Calculated positions (pm) and forces (nN, ±0.014), a distorted molecule. Atoms in the order of the SMILES, hydrogens last

C=CO[C@H](/C=C\CC#N)C(C)=O:

Energy above the relaxed shape: 80 zJ

atom  x (pm)  y (pm)  z (pm)  Fx (nN)  Fy (nN)  Fz (nN)
C1    -221.1  -78.9   196.5   -2.530   -1.731   1.855
C2    -185.8  46.2    193.2   -1.302   5.669    3.477
O3    -88.0   110.9   126.7   0.700    -1.393   -2.033
C4    -10.2   25.4    37.2    -1.766   0.923    2.096
C5    100.8   108.1   -8.6    1.182    1.405    -0.411
C6    212.3   59.2    -60.2   2.185    0.742    -1.034
C7    244.4   -86.1   -82.0   0.473    0.200    -0.212
C8    382.2   -118.7  -42.8   -4.230   1.136    -1.225
N9    488.3   -139.7  -9.0    4.091    -0.887   1.216
C10   -88.9   -24.3   -82.7   -1.876   -0.028   0.407
C11   -197.6  70.4    -133.1  1.630    -4.075   -4.879
O12   -63.5   -133.3  -129.1  -0.032   0.629    -0.156
H13   -301.5  -111.0  265.7   1.143    0.604    -1.118
H14   -175.6  -150.6  137.2   1.094    -2.241   -1.536
H15   -236.9  122.1   261.8   1.126    -1.864   -1.738
H16   21.4    -59.9   95.4    0.405    -0.631   0.093
H17   90.3    216.6   -3.3    -0.315   -0.555   0.117
H18   289.3   131.1   -95.6   -0.925   -0.993   0.508
H19   232.4   -109.9  -187.7  0.017    -0.086   -0.067
H20   177.8   -151.9  -28.8   -0.474   -0.281   0.276
H21   -235.8  27.3    -231.7  0.863    0.846    2.029
H22   -151.3  162.5   -155.1  0.416    2.104    0.021
H23   -279.6  77.6    -70.0   -1.873   0.505    2.317